**Vibrations (calculated, isolated molecules, harmonic)**

C=CCCC(O)(O)c1ccc(C#N)cc1, C12H13NO2

Frequencies (harmonic, cm-1): 35, 41, 55, 99, 126, 143, 155, 232, 253, 262, 305, 347, 368, 374, 410, 422, 475, 491, 505, 544, 556, 568, 587, 653, 656, 712, 746, 794, 840, 861, 866, 931, 948, 950, 957, 986, 1000, 1031, 1041, 1050, 1067, 1111, 1129, 1176, 1195, 1217, 1226, 1255, 1268, 1317, 1324, 1334, 1348, 1365, 1381, 1431, 1446, 1458, 1477, 1491, 1545, 1612, 1660, 1688, 2280, 3038, 3052, 3098, 3108, 3138, 3146, 3197, 3204, 3212, 3226, 3237, 3742, 3809
Zero-point energy: 142.1 kcal/mol
Entropy at 298.15 K (vibrations below 60 cm^-1 counted as 60): 496.4 J/(mol K)
Rotational constants (GHz): 2.044, 0.258, 0.249

C=C(C)CC=C=CCC(=O)O, C9H12O2

Frequencies (harmonic, cm-1): 25, 30, 45, 60, 61, 150, 161, 184, 272, 316, 390, 407, 434, 508, 524, 549, 558, 630, 656, 719, 736, 841, 875, 894, 913, 916, 952, 992, 1008, 1055, 1069, 1086, 1156, 1160, 1205, 1221, 1288, 1303, 1316, 1340, 1402, 1414, 1451, 1458, 1474, 1479, 1489, 1502, 1706, 1822, 2032, 3031, 3038, 3043, 3089, 3092, 3113, 3131, 3141, 3143, 3166, 3230, 3773
Zero-point energy: 119.0 kcal/mol
Entropy at 298.15 K (vibrations below 60 cm^-1 counted as 60): 472.1 J/(mol K)
Rotational constants (GHz): 3.853, 0.321, 0.309

COC(=O)NC(=O)N1C[C@H](C)CC[C@H]1S(=O)(=O)c1ccsc1, C13H18N2O5S2

Frequencies (harmonic, cm-1): 21, 37, 47, 50, 57, 71, 82, 101, 122, 138, 153, 158, 177, 180, 230, 240, 251, 274, 291, 309, 317, 330, 350, 385, 407, 423, 448, 462, 483, 501, 537, 553, 627, 639, 654, 678, 708, 713, 732, 760, 783, 794, 800, 817, 842, 869, 884, 899, 909, 914, 926, 963, 998, 1004, 1015, 1040, 1056, 1093, 1099, 1116, 1126, 1150, 1164, 1184, 1190, 1204, 1223, 1229, 1231, 1237, 1276, 1294, 1315, 1335, 1338, 1355, 1359, 1375, 1388, 1400, 1401, 1423, 1426, 1445, 1478, 1488, 1497, 1498, 1501, 1506, 1510, 1511, 1535, 1561, 1760, 1850, 3022, 3029, 3034, 3048, 3056, 3060, 3066, 3096, 3110, 3120, 3126, 3143, 3149, 3180, 3232, 3255, 3257, 3491
Zero-point energy: 198.4 kcal/mol
Entropy at 298.15 K (vibrations below 60 cm^-1 counted as 60): 645.1 J/(mol K)
Rotational constants (GHz): 0.336, 0.179, 0.152

CP(C)[C@H]1[C@H](C(C)(C)C)CCN[C@]2(CN)C[C@H]12, C14H29N2P

Frequencies (harmonic, cm-1): 39, 59, 70, 80, 91, 135, 151, 163, 188, 195, 210, 218, 248, 255, 266, 274, 279, 290, 296, 311, 324, 329, 359, 377, 392, 401, 425, 446, 486, 502, 530, 611, 652, 680, 706, 721, 722, 772, 808, 824, 839, 852, 877, 881, 892, 901, 914, 924, 939, 948, 950, 957, 959, 970, 994, 1029, 1041, 1045, 1055, 1078, 1096, 1115, 1124, 1143, 1165, 1177, 1192, 1220, 1234, 1258, 1261, 1277, 1289, 1310, 1314, 1327, 1343, 1348, 1373, 1381, 1390, 1398, 1400, 1407, 1408, 1427, 1436, 1462, 1470, 1475, 1476, 1478, 1482, 1485, 1486, 1490, 1497, 1504, 1508, 1512, 1523, 1536, 1661, 2956, 2968, 3022, 3026, 3027, 3028, 3037, 3038, 3040, 3062, 3074, 3080, 3088, 3094, 3100, 3106, 3108, 3110, 3116, 3119, 3119, 3120, 3127, 3147, 3154, 3221, 3491, 3514, 3578
Zero-point energy: 262.3 kcal/mol
Entropy at 298.15 K (vibrations below 60 cm^-1 counted as 60): 592.2 J/(mol K)
Rotational constants (GHz): 0.495, 0.383, 0.263

CP(C)[C@H]1[C@H](C(C)(C)C)CCN[C@@]2(CN)C[C@H]12, C14H29N2P

Frequencies (harmonic, cm-1): 37, 54, 74, 87, 105, 155, 168, 184, 191, 208, 225, 240, 246, 252, 258, 279, 283, 302, 305, 318, 329, 354, 367, 376, 402, 408, 422, 423, 452, 497, 522, 561, 625, 682, 727, 730, 752, 760, 803, 816, 826, 841, 871, 877, 907, 918, 923, 942, 947, 949, 953, 959, 963, 1005, 1015, 1027, 1030, 1045, 1057, 1066, 1078, 1091, 1104, 1145, 1168, 1188, 1211, 1216, 1254, 1261, 1263, 1282, 1292, 1296, 1311, 1315, 1326, 1338, 1359, 1363, 1375, 1397, 1399, 1407, 1421, 1429, 1448, 1465, 1471, 1475, 1479, 1480, 1483, 1488, 1496, 1505, 1508, 1512, 1517, 1519, 1524, 1534, 1652, 2979, 2988, 3006, 3019, 3021, 3028, 3028, 3032, 3048, 3052, 3070, 3087, 3090, 3093, 3099, 3111, 3112, 3114, 3116, 3118, 3125, 3127, 3128, 3130, 3134, 3223, 3500, 3537, 3592
Zero-point energy: 262.5 kcal/mol
Entropy at 298.15 K (vibrations below 60 cm^-1 counted as 60): 584.6 J/(mol K)
Rotational constants (GHz): 0.507, 0.370, 0.273

CP(C)[C@H]1[C@@H](C(C)(C)C)CCN[C@]2(CN)C[C@@H]12, C14H29N2P

Frequencies (harmonic, cm-1): 67, 74, 108, 129, 131, 151, 155, 172, 187, 194, 214, 229, 235, 247, 254, 258, 274, 293, 313, 318, 325, 337, 362, 367, 408, 413, 422, 452, 489, 524, 545, 578, 609, 691, 704, 715, 741, 766, 791, 817, 834, 846, 850, 886, 908, 912, 927, 939, 942, 950, 953, 960, 968, 998, 1009, 1024, 1038, 1047, 1050, 1062, 1071, 1091, 1104, 1131, 1165, 1202, 1209, 1220, 1249, 1263, 1266, 1280, 1293, 1301, 1315, 1318, 1332, 1336, 1359, 1382, 1385, 1401, 1405, 1415, 1427, 1433, 1452, 1465, 1474, 1477, 1478, 1483, 1488, 1492, 1498, 1505, 1506, 1509, 1511, 1520, 1522, 1532, 1650, 2968, 2999, 3004, 3023, 3027, 3030, 3031, 3036, 3044, 3058, 3074, 3090, 3095, 3098, 3101, 3102, 3103, 3111, 3112, 3121, 3136, 3141, 3152, 3156, 3178, 3236, 3498, 3536, 3590
Zero-point energy: 262.9 kcal/mol
Entropy at 298.15 K (vibrations below 60 cm^-1 counted as 60): 577.1 J/(mol K)
Rotational constants (GHz): 0.567, 0.367, 0.269